Vibrations of CN(C)c1cnc(N)cn1, C6H10N4 (computed, gas phase, harmonic)

Vibrational wavenumbers, cm⁻¹: 61, 88, 155, 189, 214, 253, 292, 376, 384, 399, 429, 494, 534, 558, 641, 657, 738, 790, 877, 892, 921, 979, 1040, 1082, 1096, 1130, 1169, 1212, 1219, 1265, 1330, 1357, 1396, 1430, 1446, 1476, 1494, 1504, 1511, 1527, 1549, 1590, 1637, 1655, 2979, 2991, 3089, 3104, 3137, 3160, 3169, 3207, 3565, 3675
Zero-point energy: 437.3 kJ/mol
Entropy at 298.15 K (vibrations below 60 cm^-1 counted as 60): 403.0 J/(mol K)
Rotational constants (GHz): 3.622, 0.847, 0.696